Tautomeric equilibria, computed (gas phase, 298.15 K, from a machine-learned potential, ±2 kJ/mol):

tautomer A	tautomer B	ΔH (A to B) (kJ/mol)	ΔG (A to B) (kJ/mol)
NC(=O)c1cccc(C=CCC(F)(F)F)c1	N=C(O)c1cccc(C=CCC(F)(F)F)c1	47.9	49.2
COc1ccc(CC(=O)C=[N+]=[N-])cc1	COc1ccc(C=C(O)C=[N+]=[N-])cc1	54.5	54.8
COC(=O)CC(=O)OCS(C)(=O)=O	COC(=O)C=C(O)OCS(C)(=O)=O	46.1	49.1
COC(=O)CC(=O)OCS(C)(=O)=O	COC(O)=CC(=O)OCS(C)(=O)=O	41.7	44.9
CC(C)(C)c1cc(C(N)=O)nc(Br)n1	CC(C)(C)c1cc(C(=N)O)nc(Br)n1	57.1	58.3
CC(=O)NCOCOCBr	CC(O)=NCOCOCBr	61.0	61.4
CC(=O)NCOCOCBr	C=C(O)NCOCOCBr	113.2	117.3
CC(C)c1cc(C(F)(F)F)ccn1	CC(C)=C1C=C(C(F)(F)F)C=CN1	84.4	79.7
CSCC=CC(=O)CO	CSCC=CC(O)C=O	25.3	25.2
CSCC=CC(=O)CO	CSCC=CC(O)=CO	30.3	30.4
Cc1ccc(CC(=O)CCO)cc1	Cc1ccc(CC(O)=CCO)cc1	42.2	42.6
Cc1ccc(CC(=O)CCO)cc1	Cc1ccc(C=C(O)CCO)cc1	34.6	35.7